Bond dissociation enthalpies, calculated (isolated molecules, 298.15 K, some bonds left out, ±0.02 eV)

C=CC(CC(C)=O)OC=N:

bond: radicals formed | bond dissociation enthalpy (eV)
C-H: [CH]=CC(CC(C)=O)OC=N + [H] | 4.825
C-H: C=[C]C(CC(C)=O)OC=N + [H] | 4.726
C-H: C=CC(CC(C)=O)O[C]=N + [H] | 4.346
C-C: [CH]=C + CC(=O)C[CH]OC=N | 4.264
N-H: C=CC(CC(C)=O)OC=[N] + [H] | 4.257
C-O: C=CC([O])CC(C)=O + [CH]=N | 4.241
C-H: [CH2]C(=O)CC(C=C)OC=N + [H] | 4.156
C-H: C=CC([CH]C(C)=O)OC=N + [H] | 4.066
C-H: C=C[C](CC(C)=O)OC=N + [H] | 3.672
C-C: C=CC(C[C]=O)OC=N + [CH3] | 3.653
C-C: [CH2]C(C=C)OC=N + C[C]=O | 3.643
C-C: C=C[CH]OC=N + [CH2]C(C)=O | 2.942
C-O: C=C[CH]CC(C)=O + N=C[O] | 2.914

C=CN1CC(C=O)CC1=O:

C-H: [CH]=CN1CC(C=O)CC1=O + [H] | 4.897
C-H: C=[C]N1CC(C=O)CC1=O + [H] | 4.870
C-N: [CH]=C + O=CC1C[N]C(=O)C1 | 4.804
C-H: C=CN1CC(C=O)[CH]C1=O + [H] | 4.103
C-H: C=CN1[CH]C(C=O)CC1=O + [H] | 4.038
C-H: C=CN1CC([C]=O)CC1=O + [H] | 3.906
C-H: C=CN1C[C](C=O)CC1=O + [H] | 3.787
C-C: C=CN1C[CH]CC1=O + [CH]=O | 3.473

O=[N+]([O-])c1cnccc1O:

C-O: O=[N+]([O-])c1[c]ccnc1 + [OH] | 5.174
C-H: O=[N+]([O-])c1cnc[c]c1O + [H] | 5.028
C-H: O=[N+]([O-])c1cn[c]cc1O + [H] | 4.719
C-H: O=[N+]([O-])c1[c]nccc1O + [H] | 4.699
O-H: [O]c1ccncc1[N+](=O)[O-] + [H] | 4.558
C-N: O=[N+][O-] + Oc1[c]cncc1 | 3.298

OCCC=Cc1cccc(F)c1:

C-F: OCCC=Cc1c[c]ccc1 + [F] | 5.487
C-C: [CH]=CCCO + Fc1c[c]ccc1 | 5.077
C-H: OCCC=Cc1cc[c]c(F)c1 + [H] | 5.012
C-H: OCCC=Cc1[c]c(F)ccc1 + [H] | 4.974
C-H: OCCC=Cc1[c]ccc(F)c1 + [H] | 4.907
C-H: OCCC=Cc1c[c]cc(F)c1 + [H] | 4.904
C-H: OCC[C]=Cc1cccc(F)c1 + [H] | 4.683
O-H: [O]CCC=Cc1cccc(F)c1 + [H] | 4.602
C-H: OCCC=[C]c1cccc(F)c1 + [H] | 4.534
C-C: [CH2]CO + [CH]=Cc1cccc(F)c1 | 4.442
C-H: O[CH]CC=Cc1cccc(F)c1 + [H] | 4.162
C-O: [OH] + [CH2]CC=Cc1cccc(F)c1 | 4.151
C-H: OC[CH]C=Cc1cccc(F)c1 + [H] | 3.611
C-C: [CH2]O + [CH2]C=Cc1cccc(F)c1 | 2.972

CP(C)N(C(=O)O)C(F)(F)F:

C-F: CP(C)N([C](F)F)C(=O)O + [F] | 5.325
C-O: CP(C)N([C]=O)C(F)(F)F + [OH] | 4.556
C-H: [CH2]P(C)N(C(=O)O)C(F)(F)F + [H] | 4.326
N-P: C[P]C + O=C(O)[N]C(F)(F)F | 3.803
C-N: CP(C)[N]C(=O)O + F[C](F)F | 3.526
C-N: CP(C)[N]C(F)(F)F + O=[C]O | 3.396
C-P: [CH3] + C[P]N(C(=O)O)C(F)(F)F | 3.259

NCCCc1cccc(C(=O)O)c1:

C-H: NCCCc1[c]c(C(=O)O)ccc1 + [H] | 4.965
C-H: NCCCc1cc[c]c(C(=O)O)c1 + [H] | 4.942
C-H: NCCCc1c[c]cc(C(=O)O)c1 + [H] | 4.888
C-H: NCCCc1[c]ccc(C(=O)O)c1 + [H] | 4.885
C-O: NCCCc1cccc([C]=O)c1 + [OH] | 4.743
O-H: NCCCc1cccc(C([O])=O)c1 + [H] | 4.731
C-C: NCCCc1c[c]ccc1 + O=[C]O | 4.640
C-C: [CH2]CCN + O=C(O)c1c[c]ccc1 | 4.517
C-H: NC[CH]Cc1cccc(C(=O)O)c1 + [H] | 4.322
N-H: [NH]CCCc1cccc(C(=O)O)c1 + [H] | 4.314
C-H: N[CH]CCc1cccc(C(=O)O)c1 + [H] | 3.999
C-H: NCC[CH]c1cccc(C(=O)O)c1 + [H] | 3.845
C-N: [NH2] + [CH2]CCc1cccc(C(=O)O)c1 | 3.744
C-C: [CH2]N + [CH2]Cc1cccc(C(=O)O)c1 | 3.617
C-C: [CH2]CN + [CH2]c1cccc(C(=O)O)c1 | 3.415

NC1CN(S)CCO1:

N-H: [NH]C1CN(S)CCO1 + [H] | 4.470
C-H: NC1CN(S)C[CH]O1 + [H] | 4.322
C-H: N[C]1CN(S)CCO1 + [H] | 4.213
C-H: NC1CN(S)[CH]CO1 + [H] | 4.194
C-H: NC1[CH]N(S)CCO1 + [H] | 4.184
C-N: [NH2] + SN1C[CH]OCC1 | 3.949
S-H: NC1CN([S])CCO1 + [H] | 3.078
N-S: NC1C[N]CCO1 + [SH] | 2.716

CN(C=CCC(=O)O)Cc1ccc(C#N)cc1:

C-C: CN(C=CCC(=O)O)Cc1cc[c]cc1 + [C]#N | 5.832
C-H: CN(C=CCC(=O)O)Cc1c[c]c(C#N)cc1 + [H] | 4.950
C-H: CN(C=CCC(=O)O)Cc1[c]cc(C#N)cc1 + [H] | 4.901
C-H: CN(C=[C]CC(=O)O)Cc1ccc(C#N)cc1 + [H] | 4.819
C-O: CN(C=CC[C]=O)Cc1ccc(C#N)cc1 + [OH] | 4.737
C-H: CN([C]=CCC(=O)O)Cc1ccc(C#N)cc1 + [H] | 4.615
C-C: [CH]=CN(C)Cc1ccc(C#N)cc1 + [CH2]C(=O)O | 4.324
C-N: C[N]Cc1ccc(C#N)cc1 + [CH]=CCC(=O)O | 4.184
C-C: [CH2]N(C)C=CCC(=O)O + N#Cc1cc[c]cc1 | 4.106
C-H: [CH2]N(C=CCC(=O)O)Cc1ccc(C#N)cc1 + [H] | 3.993
C-H: CN([CH]c1ccc(C#N)cc1)C=CCC(=O)O + [H] | 3.600
C-H: CN(C=C[CH]C(=O)O)Cc1ccc(C#N)cc1 + [H] | 3.387
C-C: [CH2]C=CN(C)Cc1ccc(C#N)cc1 + O=[C]O | 3.335
C-N: [CH3] + N#Cc1ccc(C[N]C=CCC(=O)O)cc1 | 2.944
C-N: C[N]C=CCC(=O)O + [CH2]c1ccc(C#N)cc1 | 2.351